Isomers of C9H9NS (computed, isolated molecules, 298.15 K, machine-learned potential, ±0.5 kcal/mol)

{"isomer": "SCC=C=Cc1ccncc1", "delta_h_relative_to_the_lowest_isomer_listed_kcal_per_mol": 49.2}
{"isomer": "C#Cc1cccc(CN)c1S", "delta_h_relative_to_the_lowest_isomer_listed_kcal_per_mol": 47.8}
{"isomer": "Nc1ccc(CC#CS)cc1", "delta_h_relative_to_the_lowest_isomer_listed_kcal_per_mol": 47.8}
{"isomer": "C1=CCN(c2cccs2)C=C1", "delta_h_relative_to_the_lowest_isomer_listed_kcal_per_mol": 40.7}
{"isomer": "N#CC[C@H]1C[C@H]1c1cccs1", "delta_h_relative_to_the_lowest_isomer_listed_kcal_per_mol": 37.0}
{"isomer": "CS[C@H](C#N)c1ccccc1", "delta_h_relative_to_the_lowest_isomer_listed_kcal_per_mol": 17.4}
{"isomer": "NCc1cccc2cscc12", "delta_h_relative_to_the_lowest_isomer_listed_kcal_per_mol": 15.0}
{"isomer": "CSc1cccc(CC#N)c1", "delta_h_relative_to_the_lowest_isomer_listed_kcal_per_mol": 14.7}
{"isomer": "N#Cc1cccc(CCS)c1", "delta_h_relative_to_the_lowest_isomer_listed_kcal_per_mol": 12.2}
{"isomer": "CSc1ccc2cc[nH]c2c1", "delta_h_relative_to_the_lowest_isomer_listed_kcal_per_mol": 7.8}
{"isomer": "Cc1cccc2cc(S)[nH]c12", "delta_h_relative_to_the_lowest_isomer_listed_kcal_per_mol": 2.2}
{"isomer": "Cc1cc2cccc(S)c2[nH]1", "delta_h_relative_to_the_lowest_isomer_listed_kcal_per_mol": 0.0}